# Calculated geometry (gas phase, Å, at the energy minimum)

49
C20H26N2S
H 1.118 0.771 -4.869
H -3.205 0.021 3.220
H -1.021 -1.117 0.528
C -2.533 -0.485 2.522
H 2.625 3.512 0.353
H -3.011 -1.435 2.270
H -0.733 2.065 2.416
N 0.001 -4.106 -1.368
C 0.987 -2.160 -3.157
H 1.570 -5.298 -2.001
H -2.300 1.410 1.462
C 1.105 -4.330 -2.129
C -1.218 -0.802 3.226
C -0.140 -1.896 -2.342
C -0.429 0.386 3.767
H -1.086 2.111 -0.908
H -1.034 0.906 4.515
H 1.292 2.401 -1.372
C -1.336 -0.102 0.282
H 2.685 1.658 2.054
C 1.612 -3.421 -3.018
H 2.483 -3.660 -3.613
H -0.801 1.272 -3.384
H 2.294 -1.393 -4.696
H -1.476 -2.775 -0.890
H 0.458 3.882 -0.868
S -2.137 -0.192 -1.372
C 0.783 0.022 -4.166
H 2.606 1.053 0.404
H 1.235 3.580 1.433
N -0.422 2.141 -0.143
C 0.766 2.891 -0.536
C -0.083 0.775 0.232
C -0.776 -0.621 -2.420
H -1.442 -1.466 4.063
C -2.445 0.355 1.243
H -0.580 -1.387 2.559
C -0.318 0.306 -3.327
H 0.571 0.321 -0.533
C 1.713 2.990 0.649
C 0.773 0.809 1.515
H -3.413 0.287 0.740
C 1.437 -1.178 -4.073
H 0.778 2.061 3.263
H 0.437 -0.014 4.301
C 0.071 1.410 2.744
C 2.046 1.596 1.171
H 1.073 -0.220 1.739
C -0.584 -2.935 -1.483

Structure: c1cc(S[C@@H]2CCCCC[C@@H]3CCCN[C@@H]32)c2cnccc2c1